Conformers of CN(/C=C/B(O)O)CCC(=O)O, computed (isolated molecules, atoms numbered as in the SMILES, hydrogens last, from a machine-learned potential, ±0.4 kJ/mol)

{"conformer": "1", "shape": "C1-N2-C3-C4 -5°; C3-C4-B5-O6 -178°; C4-B5-O6-H18 -1°; C4-B5-O7-H19 -179°; C1-N2-C8-C9 -79°", "relative_energy_kj_per_mol": 0.0}
{"conformer": "2", "shape": "C1-N2-C3-C4 1°; C3-C4-B5-O6 179°; C4-B5-O6-H18 0°; C4-B5-O7-H19 180°; C1-N2-C8-C9 94°", "relative_energy_kj_per_mol": 0.1}
{"conformer": "3", "shape": "C1-N2-C3-C4 -1°; C3-C4-B5-O6 -16°; C4-B5-O6-H18 -8°; C4-B5-O7-H19 -3°; C1-N2-C8-C9 -78°", "relative_energy_kj_per_mol": 13.0}
{"conformer": "4", "shape": "C1-N2-C3-C4 -5°; C3-C4-B5-O6 -2°; C4-B5-O6-H18 179°; C4-B5-O7-H19 179°; C1-N2-C8-C9 -63°", "relative_energy_kj_per_mol": 13.6}
{"conformer": "5", "shape": "C1-N2-C3-C4 7°; C3-C4-B5-O6 165°; C4-B5-O6-H18 -2°; C4-B5-O7-H19 -7°; C1-N2-C8-C9 70°", "relative_energy_kj_per_mol": 18.3}